Proton affinities of OB(O)COCc1ccccc1 (calculated, gas phase, 298.15 K, ±2 kJ/mol):

ion formed	atom	proton affinity (kJ/mol)
OB(O)C[OH+]Cc1ccccc1	O	853.3
OB([OH2+])COCc1ccccc1	O	785.0